Geometry, computed (isolated molecules, Å, at the energy minimum)

O=C(c1cnccn1)c1ccnc(/N=N/[C@@H]2CCS[C@@H](O)C2)n1, C14H14N6O2S

Rotational constants (GHz): 0.350, 0.120, 0.098

37
C14H14N6O2S
O -1.9936 3.1462 3.2792
C -1.2454 2.2474 2.9591
C -1.4153 0.8654 3.4978
C -2.6853 0.3992 3.8291
N -2.8744 -0.8162 4.3416
C -1.7722 -1.5410 4.5359
C -0.5017 -1.0651 4.2230
N -0.3125 0.1391 3.6902
C -0.1192 2.4997 1.9991
C 0.5508 3.7141 2.0106
C 1.5723 3.8582 1.0828
N 1.8801 2.9015 0.2063
C 1.1188 1.8141 0.2559
N 1.4643 0.8109 -0.7087
N 0.4704 0.3968 -1.3249
C 0.8044 -0.6493 -2.2959
C 0.4040 -0.1332 -3.6730
C 0.6781 -1.1623 -4.7570
S -0.2973 -2.6691 -4.5304
C 0.2175 -3.0555 -2.8367
O 1.5765 -3.4366 -2.7578
C 0.0201 -1.8908 -1.8843
N 0.1477 1.5359 1.1165
H -3.5547 1.0219 3.6708
H -1.9030 -2.5296 4.9548
H 0.3774 -1.6691 4.4017
H 0.2914 4.4880 2.7160
H 2.1699 4.7589 1.0392
H 1.8768 -0.8514 -2.2623
H 0.9729 0.7748 -3.8851
H -0.6552 0.1300 -3.6655
H 1.7354 -1.4239 -4.7860
H 0.3969 -0.7801 -5.7366
H -0.4369 -3.8805 -2.5439
H 1.7345 -4.0960 -3.4381
H 0.3475 -2.2047 -0.8915
H -1.0411 -1.6476 -1.8318

N#CC/N=C/CCN, C5H9N3

Rotational constants (GHz): 4.386, 0.916, 0.864

17
C5H9N3
N 3.3771 1.3266 1.9782
C 2.2507 1.0707 1.9992
C 0.8230 0.7343 2.0412
N 0.3530 0.3685 0.7149
C -0.1639 -0.7858 0.6021
C -0.6927 -1.3051 -0.6950
C -0.5478 -0.3477 -1.8639
N -1.4024 0.8214 -1.6755
H 0.2817 1.6192 2.3755
H 0.6758 -0.0582 2.7828
H -0.2390 -1.4579 1.4657
H -1.7470 -1.5567 -0.5544
H -0.1750 -2.2452 -0.9071
H 0.5107 -0.0973 -1.9882
H -0.8727 -0.8631 -2.7672
H -1.4497 1.3564 -2.5317
H -0.9818 1.4198 -0.9765

C=C[C@@H](CO)[C@@H]1Cc2ncnc(C)c2S[C@@H]1OCC, C14H20N2O2S

Rotational constants (GHz): 0.511, 0.232, 0.191

39
C14H20N2O2S
C -1.1729 1.4310 -3.6120
C -1.1669 1.8111 -2.3335
C 0.0391 1.7888 -1.4425
C 0.4994 3.2312 -1.2114
O 0.8375 3.8819 -2.4197
C -0.2704 1.0694 -0.1174
C 0.9505 1.0145 0.7943
C 0.7771 0.2267 2.0610
N 1.6929 0.4704 3.0094
C 1.5794 -0.2025 4.1455
N 0.6390 -1.0942 4.4591
C -0.2752 -1.3493 3.5233
C -1.3444 -2.3408 3.8517
C -0.2369 -0.7052 2.2755
S -1.4790 -1.1063 1.0962
C -0.7704 -0.3436 -0.3975
O 0.2904 -1.0708 -0.9436
C -0.1056 -2.2835 -1.5713
C 1.1346 -2.9547 -2.1048
H -0.2792 1.0382 -4.0795
H -2.0670 1.4955 -4.2159
H -2.0811 2.2027 -1.8925
H 0.8458 1.2549 -1.9500
H -0.2830 3.7812 -0.6734
H 1.4021 3.2539 -0.6070
H 0.1159 3.7419 -3.0394
H -1.0818 1.6018 0.3885
H 1.2555 2.0143 1.0968
H 1.7896 0.5820 0.2438
H 2.3253 -0.0035 4.9031
H -2.3286 -1.8706 3.8215
H -1.1681 -2.7437 4.8437
H -1.3540 -3.1504 3.1207
H -1.6187 -0.3231 -1.0897
H -0.6143 -2.9202 -0.8425
H -0.8111 -2.0536 -2.3772
H 1.8252 -3.1709 -1.2922
H 1.6380 -2.3138 -2.8260
H 0.8714 -3.8906 -2.5948

C=C[C@@H](CO)[C@@H]1Cc2ncnc(C)c2S[C@H]1OCC, C14H20N2O2S

Rotational constants (GHz): 0.366, 0.312, 0.234

39
C14H20N2O2S
C -1.3053 3.0788 -1.5427
C -0.8915 2.8854 -0.2910
C 0.2427 1.9788 0.0905
C 1.3176 2.7605 0.8349
O 0.7872 3.1569 2.0943
C -0.2663 0.7926 0.9289
C 0.8439 -0.0932 1.4837
C 1.6799 -0.7328 0.4204
N 2.9688 -0.9494 0.7164
C 3.7066 -1.5467 -0.2109
N 3.3076 -1.9488 -1.4173
C 2.0302 -1.7265 -1.7299
C 1.5643 -2.1550 -3.0837
C 1.1577 -1.1095 -0.8190
S -0.5002 -0.8235 -1.3352
C -1.2546 -0.0703 0.1549
O -1.7719 -1.0200 1.0415
C -2.9442 -1.6669 0.5670
C -3.3918 -2.6464 1.6224
H -0.8356 2.5657 -2.3725
H -2.1230 3.7484 -1.7682
H -1.3798 3.4037 0.5275
H 0.7053 1.6015 -0.8257
H 1.5936 3.6339 0.2389
H 2.2084 2.1408 0.9680
H 1.4394 3.6958 2.5433
H -0.8228 1.1951 1.7773
H 0.3812 -0.8834 2.0785
H 1.4982 0.4642 2.1493
H 4.7448 -1.7239 0.0365
H 2.3844 -2.6288 -3.6135
H 1.2082 -1.2969 -3.6561
H 0.7292 -2.8518 -3.0007
H -2.0579 0.5419 -0.2656
H -3.7164 -0.9141 0.3736
H -2.7238 -2.1783 -0.3742
H -3.5838 -2.1321 2.5619
H -4.3059 -3.1464 1.3061
H -2.6245 -3.3993 1.7903